# Calculated reaction energies (isolated molecules, 298.15 K, ±2 to 5 kJ/mol)

reaction	type	reaction enthalpy (kJ/mol)	Gibbs energy of reaction (kJ/mol)	log10 K
NCc1cccc(C(=O)NCc2ccccc2)c1 + O[N+](=O)[O-] ⇌ NCc1cccc(C(=O)NCc2cccc([N+](=O)[O-])c2)c1 + O	nitration of the aromatic ring with nitric acid	-127	-119	20.8
CCC1(C(C)C)CC1 + [H][H] ⇌ CCC(CC)C(C)C	opening of the three-membered ring with hydrogen	-134	-101	17.8
CC(=O)OCNC(=O)C(N)C(C)(C)C + O ⇌ CC(=O)O + CC(C)(C)C(N)C(=O)NCO	hydrolysis of the C(=O)-O bond	8	2	-0.4